Calculated conformers (isolated molecules, atoms numbered as in the SMILES, hydrogens last, from a machine-learned potential, ±0.4 kJ/mol)

COC(=O)Cc1ncsn1

conformer	shape	relative energy (kJ/mol)
1	C1-O2-C3-O4 -1°; O2-C3-C5-C6 166°; C3-C5-C6-N7 -75°	0.0
2	C1-O2-C3-O4 1°; O2-C3-C5-C6 40°; C3-C5-C6-N7 59°	1.2
3	C1-O2-C3-O4 -2°; O2-C3-C5-C6 -101°; C3-C5-C6-N7 -94°	7.6

16
COC(=O)Cc1ncsn1 conformer 1, 0.0 kJ/mol
C -1.8048 0.7594 2.5066
O -0.7952 -0.1042 1.9697
C -0.3029 0.2907 0.7868
O -0.6707 1.2708 0.1969
C 0.7895 -0.6498 0.3310
C 1.1146 -0.4456 -1.1085
N 0.2577 -0.9132 -2.0684
C 0.7420 -0.5883 -3.2368
S 2.2122 0.2641 -3.1161
N 2.2030 0.1947 -1.4731
H -2.6407 0.8348 1.8168
H -1.3965 1.7510 2.6821
H -2.1137 0.3002 3.4379
H 1.6712 -0.4580 0.9398
H 0.4673 -1.6736 0.5092
H 0.2670 -0.8330 -4.1738

16
COC(=O)Cc1ncsn1 conformer 2, 1.2 kJ/mol
C -2.2853 -1.0664 0.8859
O -1.2259 -0.1744 0.5210
C -1.1245 0.0552 -0.7945
O -1.8603 -0.4173 -1.6195
C -0.0003 1.0183 -1.0998
C 1.2193 0.7752 -0.2747
N 1.8415 -0.4443 -0.3321
C 2.8742 -0.4118 0.4661
S 3.0457 1.0939 1.2452
N 1.7138 1.7126 0.5024
H -2.2470 -1.1356 1.9665
H -2.1268 -2.0402 0.4306
H -3.2419 -0.6696 0.5574
H 0.2295 0.9186 -2.1579
H -0.3567 2.0295 -0.9110
H 3.5448 -1.2437 0.6144

16
COC(=O)Cc1ncsn1 conformer 3, 7.6 kJ/mol
C -2.4473 1.7117 -0.1376
O -1.8471 0.4177 -0.0010
C -0.7858 0.2162 -0.7933
O -0.3711 1.0235 -1.5821
C -0.1667 -1.1428 -0.5433
C 1.0554 -0.9966 0.3119
N 2.2906 -0.8875 -0.2675
C 3.1744 -0.7402 0.6841
S 2.4667 -0.7442 2.2329
N 0.9540 -0.9464 1.6234
H -3.2547 1.7339 0.5842
H -2.8272 1.8457 -1.1469
H -1.7170 2.4877 0.0744
H -0.8851 -1.7861 -0.0450
H 0.1278 -1.5592 -1.5022
H 4.2332 -0.6334 0.5078

C=Cc1cnc(Cc2ccccc2)nc1

conformer	shape	relative energy (kJ/mol)
1	C1-C2-C3-C4 -169°; N5-C6-C7-C8 89°; C6-C7-C8-C9 91°	0.0
2	C1-C2-C3-C4 -16°; N5-C6-C7-C8 -90°; C6-C7-C8-C9 -89°	0.1
3	C1-C2-C3-C4 179°; N5-C6-C7-C8 -88°; C6-C7-C8-C9 -82°	0.1
4	C1-C2-C3-C4 177°; N5-C6-C7-C8 93°; C6-C7-C8-C9 -83°	0.1
5	C1-C2-C3-C4 -164°; N5-C6-C7-C8 -92°; C6-C7-C8-C9 95°	0.1